# Vibrations, computed (isolated molecules, harmonic)

## CC(=O)N[C@@H]1SC[C@@H]2C[C@H](Cl)C[C@@H]2[C@@H](C(N)=O)[C@@H]1C, C13H21ClN2O2S

Frequencies (harmonic, cm-1): 25, 38, 49, 62, 72, 73, 81, 99, 158, 170, 174, 193, 219, 240, 263, 275, 292, 303, 327, 342, 350, 390, 404, 418, 454, 475, 494, 534, 570, 590, 610, 612, 636, 668, 713, 728, 740, 772, 794, 820, 860, 876, 901, 944, 961, 962, 973, 986, 1008, 1014, 1026, 1049, 1059, 1072, 1110, 1117, 1124, 1138, 1156, 1166, 1173, 1214, 1232, 1250, 1255, 1262, 1270, 1283, 1288, 1293, 1312, 1336, 1338, 1349, 1366, 1372, 1376, 1379, 1394, 1407, 1417, 1421, 1479, 1480, 1496, 1496, 1502, 1503, 1516, 1540, 1632, 1755, 1762, 3034, 3040, 3042, 3047, 3057, 3058, 3063, 3070, 3078, 3109, 3113, 3116, 3120, 3127, 3131, 3133, 3141, 3151, 3579, 3648, 3713
Zero-point energy: 888 kJ/mol
Entropy at 298.15 K (vibrations below 60 cm^-1 counted as 60): 609.2 J/(mol K)
Rotational constants (GHz): 0.514, 0.216, 0.184

## CC(=O)N[C@@H]1SCC[C@@H]1/C=N/c1nsc(Br)n1, C9H11BrN4OS2

Frequencies (harmonic, cm-1): 19, 37, 41, 72, 80, 101, 115, 127, 134, 174, 195, 213, 231, 264, 294, 330, 336, 397, 417, 444, 484, 505, 550, 571, 598, 619, 669, 692, 709, 746, 792, 830, 833, 854, 884, 961, 966, 979, 997, 1010, 1028, 1038, 1064, 1067, 1097, 1144, 1150, 1204, 1221, 1273, 1293, 1301, 1308, 1319, 1370, 1386, 1404, 1410, 1443, 1477, 1492, 1494, 1506, 1521, 1527, 1686, 1732, 3045, 3047, 3066, 3069, 3111, 3115, 3118, 3126, 3133, 3161, 3646
Zero-point energy: 538 kJ/mol
Entropy at 298.15 K (vibrations below 60 cm^-1 counted as 60): 566.2 J/(mol K)
Rotational constants (GHz): 0.688, 0.129, 0.122

## CC(=O)N[C@@H]1SCC[C@H]1/C=N/c1nsc(Br)n1, C9H11BrN4OS2

Frequencies (harmonic, cm-1): 11, 28, 39, 51, 69, 81, 84, 104, 142, 159, 191, 222, 243, 251, 290, 310, 341, 365, 425, 445, 487, 529, 551, 571, 631, 638, 663, 683, 712, 747, 779, 816, 842, 860, 887, 960, 968, 978, 998, 1009, 1022, 1052, 1060, 1069, 1100, 1128, 1155, 1180, 1222, 1269, 1288, 1298, 1307, 1340, 1355, 1379, 1402, 1411, 1446, 1476, 1478, 1490, 1500, 1517, 1523, 1691, 1737, 3051, 3057, 3066, 3078, 3083, 3088, 3124, 3138, 3147, 3157, 3645
Zero-point energy: 536 kJ/mol
Entropy at 298.15 K (vibrations below 60 cm^-1 counted as 60): 577.3 J/(mol K)
Rotational constants (GHz): 0.552, 0.116, 0.102

## CC(=O)N[C@@H]1SCC[C@H]1/C=N\c1nsc(Br)n1, C9H11BrN4OS2

Frequencies (harmonic, cm-1): 15, 29, 38, 55, 72, 80, 86, 111, 156, 172, 182, 210, 255, 280, 296, 319, 349, 381, 435, 476, 522, 534, 554, 586, 607, 631, 640, 689, 705, 713, 783, 803, 847, 882, 908, 931, 951, 975, 981, 1002, 1015, 1060, 1067, 1076, 1087, 1121, 1168, 1178, 1224, 1271, 1295, 1300, 1314, 1322, 1356, 1382, 1397, 1407, 1452, 1480, 1486, 1491, 1510, 1516, 1521, 1722, 1740, 3060, 3060, 3075, 3086, 3096, 3108, 3112, 3134, 3147, 3148, 3644
Zero-point energy: 538 kJ/mol
Entropy at 298.15 K (vibrations below 60 cm^-1 counted as 60): 569.7 J/(mol K)
Rotational constants (GHz): 0.515, 0.188, 0.167

## CC(=O)N[C@@H]1SCC[C@H]1S(=O)(=O)CCO, C8H15NO4S2

Frequencies (harmonic, cm-1): 27, 40, 48, 56, 74, 86, 116, 143, 165, 173, 209, 238, 273, 303, 305, 326, 364, 428, 444, 459, 496, 507, 511, 590, 614, 648, 657, 702, 742, 775, 810, 855, 892, 923, 946, 976, 993, 1012, 1020, 1044, 1062, 1083, 1096, 1117, 1143, 1163, 1180, 1198, 1214, 1224, 1267, 1280, 1294, 1316, 1330, 1348, 1358, 1393, 1398, 1409, 1424, 1456, 1478, 1485, 1488, 1497, 1519, 1522, 1729, 3028, 3060, 3060, 3084, 3086, 3093, 3099, 3114, 3119, 3142, 3146, 3154, 3155, 3643, 3780
Zero-point energy: 635 kJ/mol
Entropy at 298.15 K (vibrations below 60 cm^-1 counted as 60): 549.3 J/(mol K)
Rotational constants (GHz): 0.634, 0.387, 0.276